**Calculated conformers of C=C[C@@H]1CCCC[C@@]1(C)CCC[C@]12CCCC[C@H]1CCNC2 (gas phase, atoms numbered as in the SMILES, hydrogens last, machine-learned potential, ±0.4 kJ/mol)**

conformer  shape                                                                                                     ΔE (kJ/mol)
1          C1-C2-C3-C4 -114°; C7-C8-C10-C11 -177°; C8-C10-C11-C12 -174°; C10-C11-C12-C13 175°; C11-C12-C13-C14 -72°  0.00
2          C1-C2-C3-C4 2°; C7-C8-C10-C11 80°; C8-C10-C11-C12 179°; C10-C11-C12-C13 172°; C11-C12-C13-C14 -75°        0.26
3          C1-C2-C3-C4 -10°; C7-C8-C10-C11 -57°; C8-C10-C11-C12 163°; C10-C11-C12-C13 66°; C11-C12-C13-C14 -80°      1.36
4          C1-C2-C3-C4 -116°; C7-C8-C10-C11 -57°; C8-C10-C11-C12 172°; C10-C11-C12-C13 174°; C11-C12-C13-C14 170°    2.67
5          C1-C2-C3-C4 -130°; C7-C8-C10-C11 54°; C8-C10-C11-C12 179°; C10-C11-C12-C13 -173°; C11-C12-C13-C14 -51°    5.91